Calculated electron affinities of radicals (gas phase, 298.15 K, ±2 kJ/mol)

radical	anion	electron affinity (kJ/mol)
[O]CC1CCOCC1	[O-]CC1CCOCC1	193
[CH2]C(=O)C1=NCCO1	[CH2-]C(=O)C1=NCCO1	200
[CH2]C(=O)CC1=NCCO1	[CH2-]C(=O)CC1=NCCO1	192
CC(=O)[CH]C1=NCCO1	CC(=O)[CH-]C1=NCCO1	228
[CH2]C(=O)OC1=NCCO1	[CH2-]C(=O)OC1=NCCO1	224